## Calculated conformers (gas phase, atoms numbered as in the SMILES, hydrogens last, machine-learned potential, ±0.1 kcal/mol)

### O=C(/C=C/[N+](=O)[O-])OCc1ccccc1

conformer	shape	relative energy (kcal/mol)
1	O1-C2-C3-C4 -2°; C3-C4-N5-O6 178°; O1-C2-O8-C9 -3°; C2-O8-C9-C10 -86°; O8-C9-C10-C11 -80°	0.00
2	O1-C2-C3-C4 176°; C3-C4-N5-O6 -180°; O1-C2-O8-C9 -3°; C2-O8-C9-C10 -86°; O8-C9-C10-C11 95°	0.40
3	O1-C2-C3-C4 0°; C3-C4-N5-O6 179°; O1-C2-O8-C9 0°; C2-O8-C9-C10 -180°; O8-C9-C10-C11 90°	0.63
4	O1-C2-C3-C4 1°; C3-C4-N5-O6 1°; O1-C2-O8-C9 1°; C2-O8-C9-C10 -178°; O8-C9-C10-C11 114°	0.73
5	O1-C2-C3-C4 180°; C3-C4-N5-O6 1°; O1-C2-O8-C9 0°; C2-O8-C9-C10 -180°; O8-C9-C10-C11 89°	0.88

### O=C(/C=C\[N+](=O)[O-])OCc1ccccc1

conformer	shape	relative energy (kcal/mol)
1	O1-C2-C3-C4 98°; C3-C4-N5-O6 176°; O1-C2-O8-C9 -3°; C2-O8-C9-C10 88°; O8-C9-C10-C11 85°	0.00
2	O1-C2-C3-C4 -114°; C3-C4-N5-O6 20°; O1-C2-O8-C9 9°; C2-O8-C9-C10 164°; O8-C9-C10-C11 -65°	0.01
3	O1-C2-C3-C4 -109°; C3-C4-N5-O6 13°; O1-C2-O8-C9 9°; C2-O8-C9-C10 165°; O8-C9-C10-C11 -66°	0.01
4	O1-C2-C3-C4 -104°; C3-C4-N5-O6 -170°; O1-C2-O8-C9 7°; C2-O8-C9-C10 84°; O8-C9-C10-C11 -98°	0.02

### CC[P@H]Cc1ccc(C(F)(F)F)cc1

conformer	shape	relative energy (kcal/mol)
1	C1-C2-P3-C4 -76°; C2-P3-C4-C5 -50°; P3-C4-C5-C6 -78°; C7-C8-C9-F10 -90°	0.00
2	C1-C2-P3-C4 58°; C2-P3-C4-C5 71°; P3-C4-C5-C6 -102°; C7-C8-C9-F10 32°	0.56
3	C1-C2-P3-C4 170°; C2-P3-C4-C5 72°; P3-C4-C5-C6 -104°; C7-C8-C9-F10 -85°	0.72
4	C1-C2-P3-C4 168°; C2-P3-C4-C5 -167°; P3-C4-C5-C6 -83°; C7-C8-C9-F10 30°	1.10
5	C1-C2-P3-C4 -77°; C2-P3-C4-C5 -166°; P3-C4-C5-C6 -84°; C7-C8-C9-F10 -90°	1.12